Enthalpies of isomers of C19H19NOS (computed, isolated molecules, 298.15 K, ±0.3 kcal/mol)

| isomer | enthalpy above the lowest of these (kcal/mol) |
| --- | --- |
| O=C[C@@H]1C[C@H]2CCCC[C@@]2(C#Cc2cc3cnccc3s2)C1 | 1.6 |
| O=C[C@@H]1C[C@@H]2CCCC[C@]2(C#Cc2cc3cnccc3s2)C1 | 1.2 |
| O=C[C@@H]1C[C@H]2CCCC[C@]2(C#Cc2cc3cnccc3s2)C1 | 1.1 |
| O=C[C@@H]1C[C@@H]2CCCC[C@@]2(C#Cc2cc3cnccc3s2)C1 | 0.0 |